Bond dissociation enthalpies (calculated, gas phase, 298.15 K, ±1.9 kJ/mol):

C=C(C)C(Br)CC:

bond: radicals formed; bond dissociation enthalpy (kJ/mol)
- C-C: C=[C]C(Br)CC + methyl radical ([CH3]); 412
- C-C: C=[C]C + CC[CH]Br; 410
- C-Br: C=C(C)[CH]CC + bromine atom ([Br]); 249
- C-C: C=C(C)[CH]Br + ethyl radical ([CH2]C); 322
- C-C: [CH2]C(Br)C(=C)C + methyl radical ([CH3]); 368
- C-H: [CH]=C(C)C(Br)CC + hydrogen atom ([H]); 470
- C-H: [CH2]C(=C)C(Br)CC + hydrogen atom ([H]); 376
- C-H: C=C(C)[C](Br)CC + hydrogen atom ([H]); 363
- C-H: C=C(C)C(Br)[CH]C + hydrogen atom ([H]); 405
- C-H: [CH2]CC(Br)C(=C)C + hydrogen atom ([H]); 425

CC#CC(Br)CC:

- C-C: methyl radical ([CH3]) + [C]#CC(Br)CC; 529
- C-C: [C]#CC + CC[CH]Br; 508
- C-Br: CC#C[CH]CC + bromine atom ([Br]); 245
- C-C: CC#C[CH]Br + ethyl radical ([CH2]C); 327
- C-C: [CH2]C(Br)C#CC + methyl radical ([CH3]); 371
- C-H: [CH2]C#CC(Br)CC + hydrogen atom ([H]); 379
- C-H: CC#C[C](Br)CC + hydrogen atom ([H]); 364
- C-H: CC#CC(Br)[CH]C + hydrogen atom ([H]); 402
- C-H: [CH2]CC(Br)C#CC + hydrogen atom ([H]); 426

CC#CC(Br)CCN:

- C-C: methyl radical ([CH3]) + [C]#CC(Br)CCN; 528
- C-C: [C]#CC + NCC[CH]Br; 508
- C-Br: CC#C[CH]CCN + bromine atom ([Br]); 244
- C-C: CC#C[CH]Br + [CH2]CN; 333
- C-C: [CH2]C(Br)C#CC + [CH2]N; 342
- C-N: [CH2]CC(Br)C#CC + amino radical ([NH2]); 362
- C-H: [CH2]C#CC(Br)CCN + hydrogen atom ([H]); 379
- C-H: CC#C[C](Br)CCN + hydrogen atom ([H]); 364
- C-H: CC#CC(Br)[CH]CN + hydrogen atom ([H]); 410
- C-H: CC#CC(Br)C[CH]N + hydrogen atom ([H]); 385
- N-H: CC#CC(Br)CC[NH] + hydrogen atom ([H]); 416

CC#CCCC(C)Br:

- C-C: methyl radical ([CH3]) + [C]#CCCC(C)Br; 524
- C-C: [C]#CC + [CH2]CC(C)Br; 524
- C-C: [CH2]C#CC + [CH2]C(C)Br; 322
- C-C: [CH2]CC#CC + C[CH]Br; 380
- C-C: CC#CCC[CH]Br + methyl radical ([CH3]); 378
- C-Br: CC#CCC[CH]C + bromine atom ([Br]); 302
- C-H: [CH2]C#CCCC(C)Br + hydrogen atom ([H]); 380
- C-H: CC#C[CH]CC(C)Br + hydrogen atom ([H]); 374
- C-H: CC#CC[CH]C(C)Br + hydrogen atom ([H]); 407
- C-H: CC#CCC[C](C)Br + hydrogen atom ([H]); 410
- C-H: [CH2]C(Br)CCC#CC + hydrogen atom ([H]); 420